Reaction energies (computed, gas phase, 298.15 K, from a machine-learned potential, ±4 kJ/mol)

| reaction | type | ΔH (kJ/mol) | Gibbs energy of reaction (kJ/mol) |
| --- | --- | --- | --- |
| O=P(O)(O)OCOc1ccccc1 + nitric acid (O[N+](=O)[O-]) → O=[N+]([O-])c1ccc(OCOP(=O)(O)O)cc1 + water (O) | nitration of the aromatic ring with nitric acid | -127 | -122 |
| O=P(O)(O)OCc1ccc(C(F)(F)F)cc1 + chlorine (ClCl) → O=P(O)(O)OCc1ccc(C(F)(F)F)c(Cl)c1 + hydrogen chloride (Cl) | chlorination of the aromatic ring | -108 | -104 |
| O=P(O)(O)OCc1ccc(Cl)cc1 + methane (C) → methyl phosphate (COP(=O)(O)O) + Cc1ccc(Cl)cc1 | exchange of groups with methane | 18 | 4 |